Calculated bond dissociation enthalpies (gas phase, 298.15 K, ±0.02 eV)

C=C(NC(C)=O)C1CC1

| bond | radicals formed | bond dissociation enthalpy (eV) |
| --- | --- | --- |
| C-N | C=[C]C1CC1 + CC([NH])=O | 4.579 |
| C-N | C=C([NH])C1CC1 + C[C]=O | 3.498 |
| C-C | C=C(N[C]=O)C1CC1 + [CH3] | 3.788 |
| C-C | C=[C]NC(C)=O + [CH]1CC1 | 4.683 |
| C-H | [CH]=C(NC(C)=O)C1CC1 + [H] | 4.897 |
| N-H | C=C([N]C(C)=O)C1CC1 + [H] | 4.027 |
| C-H | [CH2]C(=O)NC(=C)C1CC1 + [H] | 4.293 |
| C-H | C=C(NC(C)=O)[C]1CC1 + [H] | 4.225 |
| C-H | C=C(NC(C)=O)C1[CH]C1 + [H] | 4.700 |

O=C=NCC1CCC1

| bond | radicals formed | bond dissociation enthalpy (eV) |
| --- | --- | --- |
| C-N | [N]=C=O + [CH2]C1CCC1 | 3.957 |
| C-C | [CH2]N=C=O + [CH]1CCC1 | 3.689 |
| C-H | O=C=N[CH]C1CCC1 + [H] | 3.978 |
| C-H | O=C=NC[C]1CCC1 + [H] | 4.348 |
| C-H | O=C=NCC1[CH]CC1 + [H] | 4.366 |
| C-H | O=C=NCC1C[CH]C1 + [H] | 4.347 |

O=[N+]([O-])C(S)C1CCC1

| bond | radicals formed | bond dissociation enthalpy (eV) |
| --- | --- | --- |
| C-S | O=[N+]([O-])[CH]C1CCC1 + [SH] | 3.050 |
| C-C | O=[N+]([O-])[CH]S + [CH]1CCC1 | 3.525 |
| C-H | O=[N+]([O-])[C](S)C1CCC1 + [H] | 3.784 |
| S-H | O=[N+]([O-])C([S])C1CCC1 + [H] | 3.841 |
| C-H | O=[N+]([O-])C(S)[C]1CCC1 + [H] | 4.276 |
| C-H | O=[N+]([O-])C(S)C1[CH]CC1 + [H] | 4.365 |
| C-H | O=[N+]([O-])C(S)C1C[CH]C1 + [H] | 4.348 |
| C-N | O=[N+][O-] + S[CH]C1CCC1 | 2.365 |